**Geometry of O/N=C/O/N=C/c1cnsn1, C4H4N4O2S (calculated, gas phase, Å, at the energy minimum)**

Rotational constants (GHz): 5.523, 0.298, 0.282

15
C4H4N4O2S
C 1.495 -1.662 0.927
O 2.999 -3.190 1.308
C -1.459 1.537 -0.563
H -1.235 0.789 1.492
S -2.859 3.136 -1.623
N -2.436 2.378 -0.253
N 0.066 -0.105 0.151
C -1.106 1.565 -1.943
O 0.495 -0.809 1.277
H 1.800 -1.659 -0.112
N -1.816 2.421 -2.650
H 3.282 -3.691 2.075
N 1.982 -2.382 1.847
H -0.339 0.966 -2.408
C -0.869 0.704 0.475